# Geometry of OCc1ccnc(O)c1CO, C7H9NO3 (computed, gas phase, Å, at the energy minimum)

20
OCc1ccnc(O)c1CO
H -0.07 2.35 -0.04
C 0.74 1.66 0.16
H 0.31 0.93 -2.31
C 0.76 -0.48 1.48
H 2.32 1.15 -0.88
H 1.31 2.04 1.01
H -1.96 -2.10 -0.59
H -1.70 1.41 -1.22
N 0.38 -1.71 1.80
H 1.98 -0.62 2.88
O -0.49 0.47 -2.61
C -0.78 -0.31 -0.33
C -0.59 -2.25 1.06
C -1.19 -1.60 -0.01
O 1.55 1.70 -1.03
H -0.89 -3.26 1.33
O 1.75 0.06 2.23
H -2.25 -0.13 -1.86
C 0.22 0.29 0.44
C -1.38 0.41 -1.51

Rotational constants (GHz): 1.545, 1.066, 0.679